Geometry and vibrations (calculated, gas phase, Å, at the energy minimum)

N#C[C@@H](O)Cc1ccc([N+](=O)[O-])cc1, C9H8N2O3

22
C9H8N2O3
O 1.76 -2.06 1.25
H -1.40 -2.39 0.13
N -0.14 3.63 -0.79
H -1.05 -0.77 -1.74
C -0.77 -0.03 -1.00
C -0.17 0.52 1.26
H -0.82 1.62 -2.38
H 0.24 2.62 1.63
H -0.88 -1.97 1.76
C -0.64 1.30 -1.37
O 0.19 4.43 0.08
O -0.37 3.93 -1.95
C 0.71 -2.62 0.50
C -0.28 2.22 -0.40
H 0.00 0.22 2.29
C 1.04 -2.68 -0.94
H 1.89 -1.16 0.95
C -0.54 -0.43 0.32
N 1.28 -2.70 -2.07
C -0.63 -1.88 0.71
C -0.04 1.86 0.91
H 0.60 -3.64 0.86

Vibrational wavenumbers, cm⁻¹: 35, 51, 61, 80, 132, 169, 217, 251, 303, 334, 353, 382, 421, 424, 497, 529, 579, 603, 641, 676, 721, 770, 782, 853, 857, 871, 899, 926, 988, 1000, 1025, 1036, 1101, 1126, 1134, 1200, 1215, 1233, 1256, 1323, 1339, 1350, 1379, 1387, 1431, 1450, 1484, 1536, 1588, 1651, 1656, 2288, 3062, 3100, 3119, 3189, 3196, 3235, 3237, 3795
Zero-point energy: 427.8 kJ/mol
Entropy at 298.15 K (vibrations below 60 cm^-1 counted as 60): 467.2 J/(mol K)
Rotational constants (GHz): 1.538, 0.366, 0.330

N#C[C@@H](S)CC(N)=O, C4H6N2OS

14
C4H6N2OS
O -1.59 0.92 -0.67
C 0.54 -0.83 -0.88
H -1.69 -1.50 -0.79
H 0.74 -0.25 1.19
H -1.94 2.11 1.49
S -0.58 -2.23 -0.57
H 1.28 0.97 0.04
C -0.83 0.93 0.27
C 1.89 -1.36 -1.02
N -1.09 1.58 1.42
N 2.97 -1.77 -1.10
H 0.25 -0.36 -1.82
H -0.46 1.57 2.20
C 0.51 0.22 0.23

Vibrational wavenumbers, cm⁻¹: 45, 86, 132, 160, 192, 263, 299, 312, 407, 479, 506, 541, 614, 636, 724, 868, 883, 975, 1029, 1086, 1108, 1191, 1247, 1292, 1336, 1436, 1462, 1633, 1763, 2295, 2703, 3045, 3099, 3113, 3611, 3751
Zero-point energy: 265.1 kJ/mol
Entropy at 298.15 K (vibrations below 60 cm^-1 counted as 60): 396.5 J/(mol K)
Rotational constants (GHz): 2.781, 1.081, 0.878

N#C[C@@H](S)C[C@@H]1CO1, C5H7NOS

15
C5H7NOS
C 0.65 0.94 -0.78
H -0.74 -0.63 -1.17
C 0.04 -0.43 -0.45
H -0.12 1.71 -0.66
H 0.16 -0.31 1.76
H 0.81 -1.20 -0.53
H -2.06 -1.39 2.22
C -1.83 -1.05 1.22
S 1.17 1.08 -2.52
C -0.54 -0.42 0.94
H 2.15 0.17 -2.45
N 2.64 1.43 0.84
H -2.36 -1.54 0.41
O -1.72 0.37 1.08
C 1.76 1.25 0.11

Vibrational wavenumbers, cm⁻¹: 64, 83, 127, 168, 208, 243, 291, 381, 464, 492, 559, 729, 792, 853, 896, 936, 955, 1010, 1077, 1110, 1135, 1166, 1179, 1231, 1262, 1292, 1329, 1352, 1457, 1477, 1535, 2287, 2701, 3055, 3079, 3117, 3118, 3143, 3215
Zero-point energy: 296.5 kJ/mol
Entropy at 298.15 K (vibrations below 60 cm^-1 counted as 60): 390.5 J/(mol K)
Rotational constants (GHz): 2.694, 1.039, 0.821